Electron affinities of radicals, computed (gas phase, 298.15 K, from a machine-learned potential, ±0.7 kcal/mol):

| radical | anion | electron affinity (kcal/mol) |
| --- | --- | --- |
| c1cc(C[N]C2CCCCC2)c2cc3ccncc3cc2c1 | c1cc(C[N-]C2CCCCC2)c2cc3ccncc3cc2c1 | 33.5 |
| c1cc(CNc2ncc3c4c(cnc3n2)[N]CC4)ns1 | c1cc(CNc2ncc3c4c(cnc3n2)[N-]CC4)ns1 | 45.6 |
| c1cc(C[N]c2cncc3nocc23)cs1 | c1cc(C[N-]c2cncc3nocc23)cs1 | 55.3 |
| c1cc(C[N]c2ncc3c4c(cnc3n2)NCC4)ns1 | c1cc(C[N-]c2ncc3c4c(cnc3n2)NCC4)ns1 | 62.5 |
| c1cc(C[N]c2nnsn2)c2ncsc2c1 | c1cc(C[N-]c2nnsn2)c2ncsc2c1 | 65.7 |